**Tautomers, computed (gas phase, 298.15 K, ±2 kJ/mol)**

tautomer A	tautomer B	ΔH (A to B) (kJ/mol)	ΔG (A to B) (kJ/mol)	B at equilibrium (%)
CS(=O)(=O)NC(O)=NC1CC1	CS(=O)(=O)NC(=O)NC1CC1	-66	-66	>99
CS(=O)(=O)N=C(O)NC1CC1	CS(=O)(=O)NC(=O)NC1CC1	-20	-22	>99